A relaxed molecule, computed positions (Å). Atoms in the order of the SMILES, hydrogens last

atom,x (Å),y (Å),z (Å)
C1,3.553,-0.593,1.735
C2,2.388,0.014,1.099
C3,1.421,0.508,0.573
C4,0.230,1.079,-0.071
C5,-0.985,0.878,0.792
C6,-2.113,0.312,0.372
C7,-2.311,-0.185,-1.034
C8,-2.783,-1.581,-1.021
N9,-3.162,-2.673,-1.015
C10,-1.072,-0.062,-1.881
C11,0.051,0.506,-1.451
H12,3.283,-1.017,2.701
H13,4.338,0.144,1.893
H14,3.953,-1.392,1.114
H15,0.402,2.157,-0.171
H16,-0.906,1.218,1.816
H17,-2.947,0.191,1.049
H18,-3.117,0.390,-1.503
H19,-1.130,-0.461,-2.885
H20,0.906,0.566,-2.110

Bonds of each atom but hydrogen, with their lengths:
C1: C2 1.460, H12 1.089, H13 1.088, H14 1.088
C2: C1 1.460, C3 1.207
C3: C2 1.207, C4 1.469
C4: C3 1.469, C5 1.504, C11 1.505, H15 1.096
C5: C4 1.504, C6 1.330, H16 1.082
C6: C5 1.330, C7 1.504, H17 1.081
C7: C6 1.504, C8 1.474, C10 1.506, H18 1.096
C8: C7 1.474, N9 1.156
N9: C8 1.156
C10: C7 1.506, C11 1.330, H19 1.082
C11: C4 1.505, C10 1.330, H20 1.081

Double bonds: C5=C6, C10=C11
Triple bonds: C2#C3, C8#N9

SMILES: CC#C[C@@H]1C=C[C@H](C#N)C=C1